## Computed enthalpies of isomers (isolated molecules, 298.15 K, ±1 kJ/mol)

### C11H16N2O3S

isomer: ΔH relative to the lowest isomer listed (kJ/mol)
NC[C@@H]1C[C@H](S(=O)(=O)c2ccccn2)[C@@H]1CO: 18.7
NC[C@@H]1C[C@@H](S(=O)(=O)c2ccccn2)[C@H]1CO: 12.5
NC[C@@H]1C[C@@H](S(=O)(=O)c2ccccn2)[C@@H]1CO: 10.9
NC[C@@H]1C[C@H](S(=O)(=O)c2ccccn2)[C@H]1CO: 0.0

### C10H17F3O3S

CC(C)(COC(F)(F)F)[C@H]1C[C@H](S(C)(=O)=O)C1: 3.3
CC(C)(COC(F)(F)F)[C@H]1C[C@@H](S(C)(=O)=O)C1: 0.0

### C5H6F3NO2S

N[C@@H]1[C@H](SC(=O)O)[C@@H]1C(F)(F)F: 20.7
N[C@@H]1[C@@H](SC(=O)O)[C@@H]1C(F)(F)F: 7.0
N[C@@H]1[C@@H](SC(=O)O)[C@H]1C(F)(F)F: 6.1
N[C@@H]1[C@H](SC(=O)O)[C@H]1C(F)(F)F: 0.0

### C6H11NO2

C1C[C@@H]2OCOC[C@H]2N1: 24.5
C1C[C@@H]2OCOC[C@@H]2N1: 0.0